## Calculated enthalpies of isomers of C14H20F3NO2S (isolated molecules, 298.15 K, ±0.013 eV)

isomer: relative enthalpy (eV)
CCN1CC(C#C[C@@H]2COC[C@H](OC(F)(F)F)[C@@H]2SC)C1: 0.261
CCN1CC(C#C[C@@H]2COC[C@@H](OC(F)(F)F)[C@@H]2SC)C1: 0.005
CCN1CC(C#C[C@@H]2COC[C@H](OC(F)(F)F)[C@H]2SC)C1: 0.000
CCN1CC(C#C[C@@H]2COC[C@@H](OC(F)(F)F)[C@H]2SC)C1: 0.072